Electron affinities of radicals (computed, gas phase, 298.15 K, ±0.02 eV)

radical	anion	electron affinity (eV)
N=C([O])CC1CC1	N=C([O-])CC1CC1	2.852
N=C([O])CC1CCC1	N=C([O-])CC1CCC1	2.845